## Calculated conformers of O=C(Nc1cnnnc1)[C@H]1CCCC[C@H]2CCSC[C@@H]21 (isolated molecules, atoms numbered as in the SMILES, hydrogens last, machine-learned potential, ±0.1 kcal/mol)

conformer	shape	ΔE (kcal/mol)
1	O1-C2-N3-C4 1°; C2-N3-C4-C5 4°; O1-C2-C10-C11 -75°; C14 on C15 equatorial; C10 on C20 equatorial	0.00
2	O1-C2-N3-C4 3°; C2-N3-C4-C5 -4°; O1-C2-C10-C11 -116°; C14 on C15 equatorial; C10 on C20 equatorial	0.02
3	O1-C2-N3-C4 2°; C2-N3-C4-C5 1°; O1-C2-C10-C11 -69°; C14 on C15 equatorial; C10 on C20 equatorial	0.19
4	O1-C2-N3-C4 2°; C2-N3-C4-C5 179°; O1-C2-C10-C11 -82°	0.58
5	O1-C2-N3-C4 -4°; C2-N3-C4-C5 5°; O1-C2-C10-C11 -45°; C14 on C15 equatorial; C10 on C20 equatorial	0.74